# Geometry (calculated, isolated molecules, Å, at the energy minimum)

30
C11H13NO4S
C -1.6026 3.8587 0.9346
O -0.0085 -4.0944 -0.1733
H -0.2279 3.6403 -0.6881
O 2.1797 2.8554 -0.7876
H -0.5067 -6.0432 -0.0720
O 0.5515 -3.0191 1.7155
H -1.1918 4.7476 1.3974
C 0.9682 0.4659 -1.8866
H -1.1789 2.1900 -0.3260
H 1.1446 1.3597 -2.4672
C -2.8808 3.5311 1.1106
C 0.5740 -1.8224 -0.3449
H 0.2056 2.1142 1.7962
C 0.3081 -1.8460 -1.7146
H 1.2679 -0.6575 1.3143
O 2.6578 1.6021 1.3209
S 1.7861 1.9665 0.2552
H -3.5434 4.1456 1.7016
H 0.7274 -5.5422 1.1188
H 0.3086 -0.7259 -3.5422
C -0.2002 -5.2704 0.6226
C 1.2316 0.4772 -0.5203
C 1.0414 -0.6586 0.2572
H -0.9680 -5.0966 1.3715
H -0.0465 -2.7578 -2.1702
C 0.5067 -0.7044 -2.4805
H -3.2966 2.6400 0.6588
C 0.3806 -3.0171 0.5223
N 0.4664 2.6187 0.9592
C -0.6542 3.0426 0.1168

Structure: C=CCNS(=O)(=O)c1cccc(C(=O)OC)c1

17
C6H7NO3
H 0.4927 1.0297 2.2584
O -0.8865 -3.3768 -0.3703
C 2.2577 0.9131 1.0203
O -2.2694 -2.5869 -1.9374
C -0.1171 0.6467 0.2814
C -0.9635 1.0795 -0.6863
H 2.8960 1.3902 1.7609
C 0.7977 1.3002 1.2463
N -1.5606 -0.0148 -1.2911
O -0.1714 -0.7208 0.2926
H 2.3862 -0.1641 1.1008
C -1.0521 -1.0310 -0.6706
C -1.3723 -2.4523 -0.9528
H 0.6655 2.3770 1.1477
H 2.5889 1.2225 0.0304
H -2.5091 -1.7007 -2.2472
H -1.1829 2.0887 -0.9832

Structure: CCc1cnc(C(=O)O)o1

27
C11H11NO4
O -1.4056 1.5674 -3.4343
H -3.0349 -2.0651 4.5182
C -2.3217 -2.5898 3.8872
H -0.3963 2.7150 -5.1053
C -2.2147 -1.8563 2.5743
H 2.4491 2.3511 -3.3831
H -0.7729 0.5229 -1.2757
H 3.1783 0.4455 0.3949
C 1.1602 0.4002 -0.3017
C 2.5122 0.7404 -0.4032
H -1.3700 -2.6704 4.4072
C 0.7495 1.4690 -2.4222
O -3.1783 -1.6577 1.8537
O 1.4934 -0.6637 1.7780
C 2.0971 1.8065 -2.5201
H 4.0226 1.6991 -1.5808
H -2.7152 -3.5852 3.6969
C -0.2332 1.8390 -3.4717
O 0.3225 2.5241 -4.4904
C -0.7534 -0.7140 1.0142
H -0.1724 -1.5855 2.8231
H -1.3620 0.1931 0.9705
C 0.2797 0.7659 -1.3150
C 0.7097 -0.3497 0.9037
H -1.0461 -1.3159 0.1496
N -0.9746 -1.4246 2.2383
C 2.9770 1.4388 -1.5064

Structure: CC(=O)NCC(=O)c1cccc(C(=O)O)c1

42
C13H22N6O
N -1.5812 0.0386 -2.8479
C -0.1380 -0.9370 -0.1585
H -2.1812 -1.3793 0.1722
C -1.6473 0.9885 1.4391
N 1.1725 1.0135 -0.8199
H -1.4016 -1.8314 2.1088
H -3.1272 0.8460 -0.1144
C -2.0513 -0.9611 -1.8889
H 0.8717 -0.9535 3.9435
H 3.9953 4.4322 -3.2439
H -1.8539 2.0209 1.7186
H 0.0389 -1.9951 -0.3459
C -2.0459 0.7383 -0.0056
H 0.7934 1.3762 0.0605
C 1.9660 1.8759 -1.5563
H -0.6843 -0.2309 -3.2275
C 0.3863 -3.0051 2.1112
N 2.8640 3.9824 -1.6042
N 3.2974 2.4867 -3.4037
N -0.2093 0.7648 1.5812
H 1.2969 -0.6312 1.4161
H -0.7813 -0.3252 3.9569
C -1.6321 -0.6611 -0.4470
H -2.2364 0.3420 2.1041
H 0.2503 -3.4238 1.1162
H -1.5827 1.4797 -0.6561
H 0.0199 -3.7383 2.8290
N 2.1260 3.0664 -0.9845
H 0.1074 1.0480 2.4975
H 2.4474 0.6037 -3.2504
C -0.1724 -1.2013 3.7365
H -0.4678 -1.9877 4.4301
C 0.2056 -0.6170 1.3104
C 0.7941 -0.2536 -1.1508
H -1.7305 -1.9766 -2.1448
H -2.2256 0.1117 -3.6208
C 2.5681 1.5720 -2.7931
O 1.1634 -0.8292 -2.1642
H 1.4581 -2.8815 2.2799
C -0.3366 -1.6736 2.2955
C 3.4065 3.6612 -2.7694
H -3.1424 -0.9550 -1.9097

Structure: CC(C)[C@@H]1NCC[C@@H](CN)[C@H]1C(=O)Nc1cncnn1

42
C13H22N6O
N 0.5902 1.0537 -0.6471
H -3.9174 -0.4348 0.5998
C -3.6155 -1.3387 0.0658
H 3.0458 -0.6526 0.2391
H -1.4099 0.0970 -2.1829
C 1.2482 -1.4382 1.1380
C 1.0623 -0.3021 2.1429
N 2.1126 2.2316 -1.9706
H -2.4257 0.9583 -1.0169
H -1.0172 3.1280 -1.1456
H -0.5227 0.7720 3.1424
C -0.4012 -0.1064 2.5093
H -1.3145 -2.0129 1.0916
H 0.9577 -2.3723 1.6367
H -3.6118 -2.1671 0.7745
H 1.7616 5.0817 -3.4779
H -2.1635 0.2587 1.5538
H 1.6246 -0.5225 3.0515
H 1.4657 0.6236 1.7281
C 0.7800 -0.2545 -1.0585
H 0.3284 -2.2362 -0.6321
N 2.3997 3.2962 -2.7204
O 1.3055 -0.5588 -2.1050
H -2.0569 -2.0670 -1.1924
C -2.2997 0.0216 -1.5623
C 0.2894 -1.3029 -0.0679
H 3.7246 -1.2381 2.4350
N 0.2531 4.2534 -2.3213
N -1.2023 0.0776 1.2943
C -0.0367 3.1874 -1.6039
C 2.7042 -1.5873 0.6889
C 0.9011 2.1584 -1.4336
H -3.1546 -0.0860 -2.2296
C 1.4794 4.2391 -2.8643
C -1.1443 -1.1263 0.4570
C -2.2529 -1.1659 -0.6039
N 3.6549 -1.9571 1.7290
H -0.1298 1.1524 0.0695
H 3.3675 -2.8079 2.1944
H -0.7506 -0.9816 3.0752
H -4.3843 -1.5344 -0.6803
H 2.7549 -2.3389 -0.1004

Structure: CC(C)[C@@H]1NCC[C@H](CN)[C@@H]1C(=O)Nc1cncnn1